**Effects of one substituent, computed (gas phase, 298.15 K, machine-learned potential, ±0.5 kcal/mol)**

**Bond dissociation enthalpy**

substituent	molecule	product	bond dissociation enthalpy (kcal/mol)
vinyl	C=CC(N)C(=O)NCNC(C)=O	C=C[CH]N + CC(=O)NCN[C]=O	68.0
carbamoyl	CC(=O)NCNC(=O)C(N)C(N)=O	CC(=O)NCN[C]=O + N[CH]C(N)=O	76.2
mercapto	CC(=O)NCNC(=O)C(N)S	CC(=O)NCN[C]=O + N[CH]S	79.6
methylsulfonyl	CC(=O)NCNC(=O)C(N)S(C)(=O)=O	CC(=O)NCN[C]=O + CS(=O)(=O)[CH]N	80.5
methoxy	COC(N)C(=O)NCNC(C)=O	CO[CH]N + CC(=O)NCN[C]=O	84.6
bromo	CC(=O)NCNC(=O)C(N)Br	CC(=O)NCN[C]=O + N[CH]Br	85.0
acetamido	CC(=O)NCNC(=O)C(N)NC(C)=O	CC(=O)NCN[C]=O + CC(=O)N[CH]N	85.1
acetoxy	CC(=O)NCNC(=O)C(N)OC(C)=O	CC(=O)NCN[C]=O + CC(=O)O[CH]N	86.9

substituent	molecule	product	bond dissociation enthalpy (kcal/mol)
trimethylsilyl	CSCC(O)(O)[Si](C)(C)C	CSCC([O])(O)[Si](C)(C)C + [H]	94.4
carbamoyl	CSCC(O)(O)C(N)=O	CSCC([O])(O)C(N)=O + [H]	105.6
tert-butyl	CSCC(O)(O)C(C)(C)C	CSCC([O])(O)C(C)(C)C + [H]	106.0
H	CSCC(O)O	CSCC([O])O + [H]	106.6
propynyl	CC#CC(O)(O)CSC	CC#CC([O])(O)CSC + [H]	109.2
acetamido	CSCC(O)(O)NC(C)=O	CSCC([O])(O)NC(C)=O + [H]	110.6
acetoxy	CSCC(O)(O)OC(C)=O	CSCC([O])(O)OC(C)=O + [H]	111.3

**Hydrolysis of the C(=O)-N bond with O**

substituent	molecule	product	reaction enthalpy (kcal/mol)
propynyl	CC#CN(B(O)O)C(=O)O	CC#CNB(O)O + O=C(O)O	1.4
vinyl	C=CN(B(O)O)C(=O)O	C=CNB(O)O + O=C(O)O	3.5
hydroxy	O=C(O)N(O)B(O)O	O=C(O)O + ONB(O)O	6.7
fluoromethyl	O=C(O)N(CF)B(O)O	O=C(O)O + OB(O)NCF	6.8
aminomethyl	NCN(B(O)O)C(=O)O	NCNB(O)O + O=C(O)O	7.8
2-oxopropyl	CC(=O)CN(B(O)O)C(=O)O	CC(=O)CNB(O)O + O=C(O)O	8.9
H	O=C(O)NB(O)O	NB(O)O + O=C(O)O	9.8